# Isomers of C13H14O (calculated, gas phase, 298.15 K, from a machine-learned potential, ±1 kJ/mol)

| isomer | enthalpy above the lowest of these (kJ/mol) |
| --- | --- |
| C=C(C)/C=C\C(=O)Cc1ccccc1 | 24 |
| C=C(C)/C=C/C(=O)Cc1ccccc1 | 0 |